**Heats of reaction (computed, gas phase, 298.15 K, ±0.02 to 0.05 eV)**

reaction,type,heat of reaction (eV),Gibbs energy of reaction (eV)
O=C(c1snnc1F)C(Cl)[N+](=O)[O-] + C#N = N#CC(O)(c1snnc1F)C(Cl)[N+](=O)[O-],addition of hydrogen cyanide to the carbonyl group,-0.395,0.092
O=C(c1snnc1F)C(Cl)[N+](=O)[O-] + C = Cc1snnc1F + O=CC(Cl)[N+](=O)[O-],exchange of groups with methane,0.215,0.036
O=C(c1snnc1F)C(Cl)[N+](=O)[O-] + ClCl = O=C(c1snnc1F)C(Cl)(Cl)[N+](=O)[O-] + Cl,chlorination of a saturated carbon,-0.888,-0.842
O=C(c1snnc1F)C(Cl)[N+](=O)[O-] + NO = O=[N+]([O-])C(Cl)C(=NO)c1snnc1F + O,oxime formation,-0.585,-0.518
O=C(c1snnc1F)C(Cl)[N+](=O)[O-] + 3 [H][H] = NC(Cl)C(=O)c1snnc1F + 2 O,reduction of the nitro group with hydrogen,-5.221,-5.088
O=C(c1snnc1F)C(Cl)[N+](=O)[O-] + CN = CN=C(c1snnc1F)C(Cl)[N+](=O)[O-] + O,imine formation with methylamine,-0.297,-0.240
O=C(c1snnc1F)C(Cl)[N+](=O)[O-] + O = O=[N+]([O-])C(Cl)C(O)(O)c1snnc1F,hydration of the carbonyl group,-0.453,0.054
O=C(c1snnc1F)C(Cl)[N+](=O)[O-] + [H][H] = O=[N+]([O-])C(Cl)C(O)c1snnc1F,hydrogenation of the C=O bond,-0.935,-0.557
O=CC(=NO)c1cc(CCO)ncn1 + ClCl = O=CC(=NO)c1cc(CC(O)Cl)ncn1 + Cl,chlorination of a saturated carbon,-1.400,-1.361
O=CC(=NO)c1cc(CCO)ncn1 + O[N+](=O)[O-] = O=CC(=NO)c1ncnc(CCO)c1[N+](=O)[O-] + O,nitration of the aromatic ring with nitric acid,-0.767,-0.720
O=CC(=NO)c1cc(CCO)ncn1 = O=CCc1cc(C(C=O)=NO)ncn1 + [H][H],loss of hydrogen from the alcohol,1.005,0.589
O=CC(=NO)c1cc(CCO)ncn1 + ClCl = O=CC(=NO)c1ncnc(CCO)c1Cl + Cl,chlorination of the aromatic ring,-0.985,-0.994
O=CC(=NO)c1cc(CCO)ncn1 + CO = COC(O)C(=NO)c1cc(CCO)ncn1,addition of methanol to the carbonyl group,-0.467,0.071
O=CC(=NO)c1cc(CCO)ncn1 + CN = CN=CC(=NO)c1cc(CCO)ncn1 + O,imine formation with methylamine,-0.353,-0.294
O=CC(=NO)c1cc(CCO)ncn1 + C#N = N#CC(O)C(=NO)c1cc(CCO)ncn1,addition of hydrogen cyanide to the carbonyl group,-0.522,-0.054
O=CC(=NO)c1cc(CCO)ncn1 + ClCl = O=CC(=NO)c1cc(CCO)nc(Cl)n1 + Cl,chlorination of the aromatic ring,-1.121,-1.129
O=CC(=O)c1nnn[nH]1 + NO = O=C(C=NO)c1nnn[nH]1 + O,oxime formation,-0.772,-0.721
O=CC(=O)c1nnn[nH]1 + NO = O=CC(=NO)c1nnn[nH]1 + O,oxime formation,-1.030,-0.916
O=CC(=O)c1nnn[nH]1 + [H][H] = O=C(CO)c1nnn[nH]1,hydrogenation of the C=O bond,-1.189,-0.824
O=CC(=O)c1nnn[nH]1 + CO = COC(O)(C=O)c1nnn[nH]1,addition of methanol to the carbonyl group,-0.708,-0.154
O=CC(=O)c1nnn[nH]1 + C = CC=O + O=Cc1nnn[nH]1,exchange of groups with methane,-0.016,-0.116
O=CC(=O)c1nnn[nH]1 + CO = COC(O)C(=O)c1nnn[nH]1,addition of methanol to the carbonyl group,-0.798,-0.248
O=CC(=O)c1nnn[nH]1 + [H][H] = O=CC(O)c1nnn[nH]1,hydrogenation of the C=O bond,-1.096,-0.717
O=CC(=O)c1nnn[nH]1 + O = O=CC(O)(O)c1nnn[nH]1,hydration of the carbonyl group,-0.477,0.007
O=CC(Cl)C(c1[nH]cc2ccccc12)C1CCCCC1 + ClCl = O=CC(Cl)C(c1[nH]cc2ccccc12)C1CCC(Cl)CC1 + Cl,chlorination of a saturated carbon,-1.391,-1.337
O=CC(Cl)C(c1[nH]cc2ccccc12)C1CCCCC1 + [H][H] = OCC(Cl)C(c1[nH]cc2ccccc12)C1CCCCC1,hydrogenation of the C=O bond,-0.781,-0.387
O=CC(Cl)C(c1[nH]cc2ccccc12)C1CCCCC1 + C = CC1CCCCC1 + O=CC(Cl)Cc1[nH]cc2ccccc12,exchange of groups with methane,0.091,-0.037
O=CC(Cl)C(c1[nH]cc2ccccc12)C1CCCCC1 + ClCl = O=CC(Cl)C(c1[nH]cc2ccccc12)C1CCCCC1Cl + Cl,chlorination of a saturated carbon,-1.262,-1.230
O=CC(Cl)C(c1[nH]cc2ccccc12)C1CCCCC1 + OO = O=C(O)C(Cl)C(c1[nH]cc2ccccc12)C1CCCCC1 + O,oxidation of the C(=O)-H group with hydrogen peroxide,-3.741,-3.676
O=CC(Cl)C(c1[nH]cc2ccccc12)C1CCCCC1 + NO = ON=CC(Cl)C(c1[nH]cc2ccccc12)C1CCCCC1 + O,oxime formation,-0.493,-0.414
O=CC(Cl)C(c1[nH]cc2ccccc12)C1CCCCC1 + O[N+](=O)[O-] = O=CC(Cl)C(c1[nH]cc2c([N+](=O)[O-])cccc12)C1CCCCC1 + O,nitration of the aromatic ring with nitric acid,-1.423,-1.341
O=CC(Cl)C(c1[nH]cc2ccccc12)C1CCCCC1 + CN = CN=CC(Cl)C(c1[nH]cc2ccccc12)C1CCCCC1 + O,imine formation with methylamine,-0.347,-0.287
O=CC(F)(F)c1cnnc(Cl)n1 + ClCl = O=CC(F)(F)c1nc(Cl)nnc1Cl + Cl,chlorination of the aromatic ring,-1.087,-1.059
O=CC(F)(F)c1cnnc(Cl)n1 + CO = COC(O)C(F)(F)c1cnnc(Cl)n1,addition of methanol to the carbonyl group,-0.880,-0.292
O=CC(F)(F)c1cnnc(Cl)n1 + C#N = N#CC(O)C(F)(F)c1cnnc(Cl)n1,addition of hydrogen cyanide to the carbonyl group,-0.794,-0.273
O=CC(F)(F)c1cnnc(Cl)n1 + NO = ON=CC(F)(F)c1cnnc(Cl)n1 + O,oxime formation,-0.728,-0.651
O=CC(F)(F)c1cnnc(Cl)n1 + O[N+](=O)[O-] = O=CC(F)(F)c1nc(Cl)nnc1[N+](=O)[O-] + O,nitration of the aromatic ring with nitric acid,-0.802,-0.724
O=CC(F)(F)c1cnnc(Cl)n1 + C = C=O + CC(F)(F)c1cnnc(Cl)n1,exchange of groups with methane,-0.075,-0.114
O=CC(F)(F)c1cnnc(Cl)n1 + [H][H] = OCC(F)(F)c1cnnc(Cl)n1,hydrogenation of the C=O bond,-1.168,-0.761
O=CC(F)(F)c1cnnc(Cl)n1 + O = OC(O)C(F)(F)c1cnnc(Cl)n1,hydration of the carbonyl group,-0.656,-0.127
O=CC(O)c1cc(NC(=O)C2CC2)c(Cl)[nH]1 + C#N = N#CC(O)C(O)c1cc(NC(=O)C2CC2)c(Cl)[nH]1,addition of hydrogen cyanide to the carbonyl group,-0.514,-0.027
O=CC(O)c1cc(NC(=O)C2CC2)c(Cl)[nH]1 + NO = O=C(Nc1cc(C(O)C=NO)[nH]c1Cl)C1CC1 + O,oxime formation,-0.449,-0.380
O=CC(O)c1cc(NC(=O)C2CC2)c(Cl)[nH]1 + O = Nc1cc(C(O)C=O)[nH]c1Cl + O=C(O)C1CC1,hydrolysis of the C(=O)-N bond,0.205,0.115
O=CC(O)c1cc(NC(=O)C2CC2)c(Cl)[nH]1 + ClCl = O=CC(O)c1[nH]c(Cl)c(NC(=O)C2CC2)c1Cl + Cl,chlorination of the aromatic ring,-1.087,-1.066
O=CC(O)c1cc(NC(=O)C2CC2)c(Cl)[nH]1 = O=CC(=O)c1cc(NC(=O)C2CC2)c(Cl)[nH]1 + [H][H],loss of hydrogen from the alcohol,0.655,0.280
O=CC(O)c1cc(NC(=O)C2CC2)c(Cl)[nH]1 + O[N+](=O)[O-] = O=CC(O)c1[nH]c(Cl)c(NC(=O)C2CC2)c1[N+](=O)[O-] + O,nitration of the aromatic ring with nitric acid,-1.186,-1.071
O=CC(O)c1cc(NC(=O)C2CC2)c(Cl)[nH]1 + OO = O=C(Nc1cc(C(O)C(=O)O)[nH]c1Cl)C1CC1 + O,oxidation of the C(=O)-H group with hydrogen peroxide,-3.733,-3.671
O=CC(O)c1cc(NC(=O)C2CC2)c(Cl)[nH]1 + O = O=C(Nc1cc(C(O)C(O)O)[nH]c1Cl)C1CC1,hydration of the carbonyl group,-0.371,0.123
O=CC(OCCF)C(=O)c1cnnnc1 + C#N = N#CC(O)(c1cnnnc1)C(C=O)OCCF,addition of hydrogen cyanide to the carbonyl group,-0.440,0.041
O=CC(OCCF)C(=O)c1cnnnc1 + CN = CN=C(c1cnnnc1)C(C=O)OCCF + O,imine formation with methylamine,-0.123,-0.072
O=CC(OCCF)C(=O)c1cnnnc1 + C = Cc1cnnnc1 + O=CC(C=O)OCCF,exchange of groups with methane,0.223,0.060
O=CC(OCCF)C(=O)c1cnnnc1 + CO = COC(O)(c1cnnnc1)C(C=O)OCCF,addition of methanol to the carbonyl group,-0.671,-0.100
O=CC(OCCF)C(=O)c1cnnnc1 + ClCl = O=CC(Cl)(OCCF)C(=O)c1cnnnc1 + Cl,chlorination of a saturated carbon,-1.203,-1.198
O=CC(OCCF)C(=O)c1cnnnc1 + C#N = N#CC(O)C(OCCF)C(=O)c1cnnnc1,addition of hydrogen cyanide to the carbonyl group,-0.670,-0.165
O=CC(OCCF)C(=O)c1cnnnc1 + O = O=CC(OCCF)C(O)(O)c1cnnnc1,hydration of the carbonyl group,-0.416,0.083
O=CC(OCCF)C(=O)c1cnnnc1 + OO = O=C(O)C(OCCF)C(=O)c1cnnnc1 + O,oxidation of the C(=O)-H group with hydrogen peroxide,-3.800,-3.727
O=CC(S)c1ccoc1 + CO = COC(O)C(S)c1ccoc1,addition of methanol to the carbonyl group,-0.666,-0.092
O=CC(S)c1ccoc1 + C = CC=O + SCc1ccoc1,exchange of groups with methane,0.113,0.000
O=CC(S)c1ccoc1 + [H][H] = OCC(S)c1ccoc1,hydrogenation of the C=O bond,-0.841,-0.446
O=CC(S)c1ccoc1 + C = Cc1ccoc1 + O=CCS,exchange of groups with methane,0.141,0.026
O=CC(S)c1ccoc1 + ClCl = O=CC(S)c1coc(Cl)c1 + Cl,chlorination of the aromatic ring,-1.145,-1.123
O=CC(S)c1ccoc1 + O[N+](=O)[O-] = O=CC(S)c1ccoc1[N+](=O)[O-] + O,nitration of the aromatic ring with nitric acid,-1.103,-1.028
O=CC(S)c1ccoc1 + ClCl = O=CC(S)c1cocc1Cl + Cl,chlorination of the aromatic ring,-1.158,-1.129
O=CC(S)c1ccoc1 + O = OC(O)C(S)c1ccoc1,hydration of the carbonyl group,-0.459,0.060
O=CC(c1ncns1)c1ncccc1Cl + ClCl = O=CC(c1ncns1)c1nccc(Cl)c1Cl + Cl,chlorination of the aromatic ring,-1.236,-1.195
O=CC(c1ncns1)c1ncccc1Cl + [H][H] = OCC(c1ncns1)c1ncccc1Cl,hydrogenation of the C=O bond,-0.921,-0.505
O=CC(c1ncns1)c1ncccc1Cl + NO = ON=CC(c1ncns1)c1ncccc1Cl + O,oxime formation,-0.586,-0.492
O=CC(c1ncns1)c1ncccc1Cl + C#N = N#CC(O)C(c1ncns1)c1ncccc1Cl,addition of hydrogen cyanide to the carbonyl group,-0.696,-0.179
O=CC(c1ncns1)c1ncccc1Cl + CN = CN=CC(c1ncns1)c1ncccc1Cl + O,imine formation with methylamine,-0.264,-0.196
O=CC(c1ncns1)c1ncccc1Cl + C = C=O + CC(c1ncns1)c1ncccc1Cl,exchange of groups with methane,0.345,0.299
O=CC(c1ncns1)c1ncccc1Cl + C = CC=O + Clc1cccnc1Cc1ncns1,exchange of groups with methane,0.044,-0.053
O=CC(c1ncns1)c1ncccc1Cl + OO = O=C(O)C(c1ncns1)c1ncccc1Cl + O,oxidation of the C(=O)-H group with hydrogen peroxide,-3.825,-3.725
O=CC(c1nnco1)C(O)CC1CO1 + C#N = N#CC(O)C(c1nnco1)C(O)CC1CO1,addition of hydrogen cyanide to the carbonyl group,-0.602,-0.105
O=CC(c1nnco1)C(O)CC1CO1 + OO = O=C(O)C(c1nnco1)C(O)CC1CO1 + O,oxidation of the C(=O)-H group with hydrogen peroxide,-3.797,-3.669
O=CC(c1nnco1)C(O)CC1CO1 + O = O=CC(c1nnco1)C(O)CC(O)CO,opening of the epoxide with water,-0.965,-0.485
O=CC(c1nnco1)C(O)CC1CO1 + C = CC=O + OC(Cc1nnco1)CC1CO1,exchange of groups with methane,0.058,-0.054
O=CC(c1nnco1)C(O)CC1CO1 + C = CCC1CO1 + O=CC(CO)c1nnco1,exchange of groups with methane,0.335,0.206
O=CC(c1nnco1)C(O)CC1CO1 = O=CC(C=CC1CO1)c1nnco1 + O,loss of water,0.635,0.099
O=CC(c1nnco1)C(O)CC1CO1 + CO = COC(O)C(c1nnco1)C(O)CC1CO1,addition of methanol to the carbonyl group,-0.650,-0.058
O=CC(c1nnco1)C(O)CC1CO1 + ClCl = O=CC(c1nnc(Cl)o1)C(O)CC1CO1 + Cl,chlorination of the aromatic ring,-1.047,-1.012
O=CC1(B(O)O)CS1 + OO = O=CC1(B(O)O)CS1=O + O,oxidation of the sulfur atom with hydrogen peroxide,-2.584,-2.495
O=CC1(B(O)O)CS1 + NO = ON=CC1(B(O)O)CS1 + O,oxime formation,-0.578,-0.515
O=CC1(B(O)O)CS1 + O = OB(O)C1(C(O)O)CS1,hydration of the carbonyl group,-0.562,-0.035
O=CC1(B(O)O)CS1 + CN = CN=CC1(B(O)O)CS1 + O,imine formation with methylamine,-0.392,-0.324
O=CC1(B(O)O)CS1 + C#N = N#CC(O)C1(B(O)O)CS1,addition of hydrogen cyanide to the carbonyl group,-0.767,-0.242
O=CC1(B(O)O)CS1 + [H][H] = OCC1(B(O)O)CS1,hydrogenation of the C=O bond,-0.776,-0.386
O=CC1(B(O)O)CS1 + C = C=O + CC1(B(O)O)CS1,exchange of groups with methane,0.450,0.404
O=CC1(B(O)O)CS1 + CO = COC(O)C1(B(O)O)CS1,addition of methanol to the carbonyl group,-0.669,-0.088